Deprotonation enthalpies (computed, isolated molecules, 298.15 K, from a machine-learned potential, ±1.9 kJ/mol)

**O=COCCS**

ion formed	atom	deprotonation enthalpy (kJ/mol)
O=COCC[S-]	S	1445.1

**O=COCC[N+](=O)[O-]**

ion formed	atom	deprotonation enthalpy (kJ/mol)
O=COC[CH-][N+](=O)[O-]	C	1432.8

**C#CCCCS(=O)(=O)C=C**

ion formed	atom	deprotonation enthalpy (kJ/mol)
C#CCC[CH-]S(=O)(=O)C=C	C	1505.3
[C-]#CCCCS(=O)(=O)C=C	C	1536.8

**C=CS(=O)(=O)CC**

ion formed	atom	deprotonation enthalpy (kJ/mol)
C=CS(=O)(=O)[CH-]C	C	1532.7